## Bonds broken and formed (calculated, isolated molecules, 298.15 K, bond dissociation enthalpies in kJ/mol, machine-learned potential, ±2 kJ/mol)

CN(C)COC(=O)CN + C → CC(N)C(=O)OCN(C)C + [H][H]
Broken: C-H in CN(C)COC(=O)CN 339.0, C-H in C 438.0
Formed: C-C in CC(N)C(=O)OCN(C)C 299.1, H-H in [H][H] 435.4
ΔH = 777.0 - 734.5 = 42.5 kJ/mol

COC(=O)CS + [H][H] → COC(C)=O + S
Broken: C-S in COC(=O)CS 288.7, H-H in [H][H] 435.4
Formed: C-H in COC(C)=O 412.1, S-H in S 380.5
ΔH = 724.1 - 792.6 = -68.5 kJ/mol

COCC(=O)OCCN + C → COCCN + COCC=O
Broken: O-C in COCC(=O)OCCN 413.2, C-H in C 438.0
Formed: O-C in COCCN 351.0, C-H in COCC=O 371.7
ΔH = 851.2 - 722.7 = 128.5 kJ/mol

COCC(=O)OCCO + OO → OCCOO + COCC(=O)O
Broken: O-C in COCC(=O)OCCO 413.5, O-O in OO 209.5
Formed: O-O in OCCOO 185.8, C-O in COCC(=O)O 452.6
ΔH = 623.0 - 638.4 = -15.4 kJ/mol

COCC(=O)OCF + CCl → COCF + COCC(=O)Cl
Broken: O-C in COCC(=O)OCF 391.7, C-Cl in CCl 349.7
Formed: O-C in COCF 344.1, C-Cl in COCC(=O)Cl 351.4
ΔH = 741.4 - 695.5 = 45.9 kJ/mol